# Geometry, calculated (isolated molecules, Å, at the energy minimum)

## N#CC[C@@H](S)O[C@@](N)(CN)Oc1nn(C#N)cc1C=O, C10H12N6O3S

Rotational constants (GHz): 0.389, 0.208, 0.157

32
N#CC[C@@H](S)O[C@@](N)(CN)Oc1nn(C#N)cc1C=O
C 1.48 -2.77 -2.59
C -3.14 1.30 2.76
N -3.56 0.29 -3.68
O 1.50 -3.61 -3.47
H 1.94 0.96 2.27
H -2.66 -0.53 1.85
C 0.42 -1.77 -2.48
H 1.52 2.20 -0.16
C -0.69 -1.64 -3.28
H 4.02 1.22 1.31
H -0.02 1.78 -0.69
O -0.20 -0.16 1.15
H 3.65 0.36 -0.02
C 2.15 0.39 1.37
H 2.27 -2.72 -1.83
H -0.53 1.65 2.07
H 2.30 -0.66 1.66
N 3.27 1.00 0.66
H -1.07 0.82 4.47
C -2.35 0.52 1.81
N -0.81 -0.00 -1.69
C -2.56 -0.10 -3.26
O 1.19 -0.53 -0.56
S -0.42 -0.10 3.75
H -1.02 -2.20 -4.13
C 0.91 0.43 0.50
N -1.39 -0.59 -2.79
N 0.65 1.74 0.07
N -3.73 1.93 3.53
C -0.86 0.62 2.12
H -2.52 0.89 0.80
C 0.28 -0.73 -1.51

## N#CC[C@@H](S)O[C@](N)(CN)Oc1nn(C#N)cc1C=O, C10H12N6O3S

Rotational constants (GHz): 0.467, 0.212, 0.174

32
N#CC[C@@H](S)O[C@](N)(CN)Oc1nn(C#N)cc1C=O
N -1.58 3.92 1.96
H 2.84 -1.99 -3.03
H -1.85 1.79 0.66
C 1.08 1.90 1.20
H 0.83 2.09 0.16
C 0.92 -1.55 -2.14
C 0.92 3.17 2.04
C -2.28 -2.33 -3.33
N -1.16 -1.94 -2.69
O 3.06 -0.95 -1.32
C -1.33 -0.84 1.61
C -0.47 3.62 2.01
C -0.58 0.23 0.82
H -2.07 0.63 -0.50
O 0.39 -0.40 -0.07
N -1.39 1.13 0.04
C 2.38 -1.49 -2.16
H 0.07 -2.31 1.73
H 1.20 2.96 3.07
C 0.12 -2.12 -3.09
H 0.35 -2.64 -4.01
C -0.00 -1.02 -1.17
H -1.98 -0.29 2.30
H -1.97 -1.39 0.93
H 0.14 -1.24 2.95
N -0.50 -1.76 2.36
S 2.81 1.38 1.33
H 2.76 0.47 0.35
H 1.57 3.95 1.65
O 0.18 0.93 1.73
N -3.22 -2.68 -3.91
N -1.26 -1.26 -1.49

## N#CC[C@@H]1CCCCN1, C7H12N2

Rotational constants (GHz): 3.678, 0.992, 0.828

21
N#CC[C@@H]1CCCCN1
H -2.00 0.91 0.39
H -2.61 -0.29 -1.66
H 1.04 -1.15 -1.11
H 0.73 -2.13 0.32
N 0.05 1.14 -0.14
H 0.18 1.98 0.40
C 0.52 -0.01 0.62
C 2.12 1.40 1.86
C 0.39 -1.26 -0.24
H -1.66 1.93 -1.01
H -1.00 -0.03 -2.33
H -0.07 -0.16 1.54
C -1.05 -1.45 -0.70
C -1.36 1.02 -0.50
C -1.56 -0.19 -1.40
H 2.36 -0.65 1.55
C 1.98 0.21 1.01
N 2.19 2.35 2.51
H -1.68 -1.65 0.17
H 2.58 0.35 0.11
H -1.13 -2.31 -1.36

## N#CC[C@@H]1c2ccc(OC(F)(F)F)c(Cl)c2[C@@H]1Br, C11H6BrClF3NO

Rotational constants (GHz): 0.481, 0.180, 0.137

24
N#CC[C@@H]1c2ccc(OC(F)(F)F)c(Cl)c2[C@@H]1Br
F 4.73 2.17 1.05
F 3.87 0.24 1.47
H -1.53 1.12 1.64
O 2.77 1.75 0.26
N -4.51 0.33 0.60
H -2.66 -0.18 -1.89
H 0.67 2.32 1.66
Br -0.68 -1.84 -3.14
C 1.50 -0.08 -0.61
H -0.12 -2.85 -0.97
C -0.48 -1.86 -1.21
C -1.72 -1.38 -0.36
C -2.95 -0.89 -1.11
C -0.79 -0.30 0.17
C 0.52 1.45 1.04
F 3.11 1.99 2.45
Cl 2.81 -0.58 -1.59
C 3.61 1.53 1.30
C 1.59 1.02 0.25
H -2.01 -2.12 0.39
H -3.47 -1.71 -1.58
C 0.27 -0.71 -0.62
C -3.85 -0.21 -0.18
C -0.71 0.78 1.02

## N#CCC[C@@H](CO)[C@@H]1CN[C@](N)(S)C1, C9H17N3OS

Rotational constants (GHz): 1.338, 0.292, 0.274

31
N#CCC[C@@H](CO)[C@@H]1CN[C@](N)(S)C1
N -1.97 -0.48 2.01
H 3.57 -0.09 0.55
H 1.87 -0.32 -2.92
N -3.76 0.88 1.06
H 0.40 0.91 1.31
C -1.45 0.86 0.19
H 2.54 -1.53 -0.64
O 2.76 -0.32 1.02
H 2.23 1.38 -3.12
C -0.15 0.20 0.69
C 2.21 0.57 -2.40
C 3.59 0.36 -1.94
H -0.01 -1.08 2.48
H 1.76 1.63 -0.57
H -1.54 0.87 -0.89
N 4.65 0.21 -1.52
C -0.64 -0.94 1.61
S -3.12 -1.35 -0.27
H 0.22 -0.95 -1.07
C 1.27 0.92 -1.24
H -3.54 1.56 1.77
C -2.60 0.06 0.82
H -0.68 -1.88 1.05
C 1.95 -1.09 0.16
H -4.52 0.30 1.40
H -3.74 -0.59 -1.18
H 1.55 -1.92 0.74
C 0.79 -0.28 -0.42
H 0.41 1.43 -1.66
H -1.53 1.89 0.54
H -2.53 -1.21 2.44

## N#CCC[C@@](Oc1nn[nH]n1)(c1nnsc1Br)C(F)F, C8H6BrF2N7OS

Rotational constants (GHz): 0.341, 0.247, 0.206

26
N#CCC[C@@](Oc1nn[nH]n1)(c1nnsc1Br)C(F)F
O -0.82 0.46 0.63
C -1.22 0.94 -0.55
H -2.87 2.67 -2.36
N 0.90 -2.30 -0.95
C -1.31 -2.33 -0.39
N -1.33 1.37 -2.62
H -0.78 -1.40 2.35
F 0.48 -0.00 2.96
N -2.23 2.03 -1.93
H 2.99 1.63 0.69
H 1.66 0.11 -0.83
C 0.24 -0.51 0.64
C 0.19 -1.00 2.09
C 1.22 2.55 0.17
N 0.67 3.42 -0.37
Br -2.96 -1.91 0.36
N 0.53 -3.32 -1.64
H 2.36 -0.63 0.59
N -0.66 0.66 -1.75
C 1.60 0.07 0.25
S -1.12 -3.62 -1.46
C -0.10 -1.70 -0.23
C 1.93 1.46 0.83
H 1.73 1.51 1.90
F 1.13 -1.96 2.26
N -2.22 1.80 -0.62